Geometry (computed, isolated molecules, Å, at the energy minimum):

21
C6H13BrSi
C 2.60 0.88 -1.60
H 3.62 1.01 -1.26
H 0.07 0.74 -2.31
Si -0.86 -2.48 1.99
C -0.72 1.06 -0.34
H -0.18 2.43 -1.88
C -0.47 -0.36 0.14
H 2.43 0.15 -2.38
C 0.17 1.47 -1.50
C 1.60 1.59 -1.08
H -1.58 -2.78 3.24
Br -2.59 1.24 -0.90
C -1.23 -0.74 1.41
H 0.59 -2.64 2.22
H -0.97 -0.04 2.22
H 1.82 2.31 -0.30
H 0.61 -0.45 0.31
H -2.30 -0.64 1.25
H -0.63 1.76 0.48
H -0.71 -1.05 -0.67
H -1.27 -3.45 0.95
SMILES: C=CC[C@@H](Br)CC[SiH3]

27
C11H14BrN
C 0.64 0.42 1.24
H 0.24 -0.58 1.40
C 1.04 -0.02 -3.37
H 0.97 0.59 -4.26
H 2.61 -0.32 0.80
C 1.86 0.32 0.32
C -0.49 1.27 0.69
H 2.31 1.31 0.19
H 1.23 -2.28 -0.33
H -1.49 1.47 2.59
H -0.72 0.99 -0.33
C 1.43 0.55 -2.16
C 1.19 -1.60 -1.18
H 0.56 -3.12 -2.56
H 0.94 0.81 2.21
Br 0.10 3.13 0.54
C 1.51 -0.25 -1.02
H -2.44 1.97 1.19
C -2.39 -0.13 1.49
H -2.74 -0.46 0.51
H -2.23 -0.64 3.53
C 0.81 -2.08 -2.42
C -1.74 1.22 1.55
H -3.04 -1.90 2.44
H 1.66 1.60 -2.11
N 0.73 -1.31 -3.52
C -2.56 -0.94 2.54
SMILES: C=CC[C@@H](Br)CCc1ccncc1

19
C5H10BBrO2
H 2.06 1.30 2.86
B 0.17 -1.47 -1.85
C 1.06 1.06 2.53
H -1.36 2.20 0.73
H -1.76 0.39 -0.85
H 0.48 0.38 3.14
O 0.76 -0.69 -2.79
C -0.75 0.53 -0.47
H 0.94 -0.68 0.07
O -0.21 -2.73 -2.17
H -0.21 1.14 -1.20
H 1.18 2.24 0.81
H 0.86 -1.15 -3.62
H -0.62 -3.18 -1.43
C -0.03 -0.81 -0.42
C 0.56 1.57 1.41
H -1.35 0.67 1.60
Br -0.98 -2.05 0.78
C -0.80 1.27 0.87
SMILES: C=CCC[C@@H](Br)B(O)O

18
C6H9BrF2
H -1.67 -0.51 -3.10
H -2.25 -0.41 0.99
Br 0.95 2.35 0.23
C -1.53 -0.64 -1.00
C 1.04 0.40 0.26
H -0.14 0.23 2.04
C 2.39 0.01 0.82
H 1.01 0.10 -0.78
F 2.45 0.25 2.16
C -1.47 0.01 0.34
F 2.56 -1.33 0.65
H -1.68 1.08 0.24
H 0.07 -1.26 1.14
H -1.43 -1.72 -1.02
H -1.74 1.09 -2.18
C -1.65 0.01 -2.16
C -0.12 -0.19 1.03
H 3.22 0.53 0.34
SMILES: C=CCC[C@@H](Br)C(F)F

20
C7H11BrO
H -0.98 2.39 0.57
H -2.44 0.39 1.12
H 1.20 1.34 0.32
H 3.63 -1.61 0.92
H 2.78 -0.01 1.21
Br 1.05 -0.08 -2.28
C 2.70 -1.05 0.92
C 0.32 0.70 0.38
C -2.98 0.36 -0.90
H -3.88 -0.21 -0.74
H 1.75 -2.37 -0.54
H -0.81 1.81 -1.08
C -0.92 1.49 -0.05
C -2.19 0.70 0.11
H -0.39 -1.10 -0.56
H -2.75 0.65 -1.92
H 0.21 0.38 1.42
O 1.58 -1.75 1.47
C 0.54 -0.55 -0.44
C 1.60 -1.49 0.07
SMILES: C=CCC[C@@H](Br)[C@H]1CO1

19
C6H11BrS
Br 0.23 2.12 -0.79
H 3.67 1.40 1.89
S 1.35 0.99 1.89
H 2.92 2.04 0.41
H -1.52 1.06 1.41
H -0.53 -2.50 -2.54
H 0.82 -0.17 -0.12
H -2.08 0.47 -0.95
H -2.91 -0.55 0.22
H -0.92 -0.57 1.68
H -1.27 -2.42 -0.23
C 2.95 1.20 1.10
C -1.05 0.21 0.93
C -0.95 -1.59 -2.12
C -1.93 -0.31 -0.21
C -1.36 -1.54 -0.85
C 0.35 0.61 0.47
H -1.02 -0.73 -2.77
H 3.24 0.29 0.58
SMILES: C=CCC[C@@H](Br)SC